One bond to hydrogen stretched or pressed: computed positions (Å) and forces (kcal/mol/Å, ±0.2); atoms in the order of the SMILES, hydrogens last

molecule                         bond     relaxed length (Å)  length (Å)  force on H, away from its neighbour (kcal/mol/Å)  energy above the relaxed shape (kcal/mol)
N#Cc1ccc(CC(O)(O)S)cc1           O10–H19  0.965               0.887       116.3                                             4.1
O=NOc1ccc(Br)o1                  C6–H11   1.075               1.182       -67.3                                             4.0
CC(=O)O[C@H]1C[C@H]1/C=C/C1CCC1  C9–H22   1.088               1.002       86.6                                              3.5
CC(=O)CCC(=O)N(C)CC(C)C          C5–H20   1.091               1.201       -59.8                                             3.6
Cc1ccc(-c2ccc(Br)cc2)cc1         C1–H17   1.090               1.198       -61.1                                             3.7
N#C[C@H](Br)CCc1ccccc1           C10–H20  1.081               0.950       155.5                                             8.9
CCO/C=C/Br                       C4–H12   1.080               0.993       92.2                                              3.7

## N#Cc1ccc(CC(O)(O)S)cc1

atom  x (Å)   y (Å)   z (Å)   Fx (kcal/mol/Å)  Fy (kcal/mol/Å)  Fz (kcal/mol/Å)
N1    -4.187  -1.451  -2.912  -0.3             -0.1             -0.2
C2    -3.209  -1.127  -2.384  0.3              0.1              0.1
C3    -1.998  -0.727  -1.727  0.1              -0.2             -0.1
C4    -1.621  0.615   -1.722  0.5              0.2              0.3
C5    -0.447  0.993   -1.084  0.0              -0.3             0.2
C6    0.359   0.049   -0.446  -0.3             0.0              -0.5
C7    1.605   0.487   0.274   -0.9             0.8              0.7
C8    1.361   0.669   1.775   3.4              0.5              0.7
O9    1.078   -0.594  2.293   -0.7             0.9              0.3
O10   0.335   1.580   2.041   92.6             32.6             57.1
S11   2.790   1.445   2.612   0.0              -0.5             -0.2
C12   -0.031  -1.292  -0.460  -0.2             -0.2             -0.1
C13   -1.198  -1.683  -1.096  0.2              0.3              0.3
H14   -2.240  1.349   -2.217  -0.1             0.0              0.0
H15   -0.147  2.033   -1.085  -0.2             0.0              -0.1
H16   1.952   1.440   -0.119  0.1              -0.2             -0.1
H17   2.400   -0.247  0.150   0.3              -0.2             0.1
H18   0.947   -0.486  3.241   0.1              -0.3             -0.1
H19   -0.379  1.311   1.588   -94.9            -33.4            -58.3
H20   3.606   0.411   2.383   0.2              -0.1             0.0
H21   0.581   -2.028  0.042   -0.1             0.1              -0.1
H22   -1.498  -2.721  -1.106  0.0              0.0              -0.1

## O=NOc1ccc(Br)o1

atom  x (Å)   y (Å)   z (Å)   Fx (kcal/mol/Å)  Fy (kcal/mol/Å)  Fz (kcal/mol/Å)
O1    -2.004  1.085   -3.015  0.4              -0.1             0.7
N2    -1.552  1.067   -1.965  -0.3             0.0              -0.6
O3    -0.696  -0.237  -1.788  -0.1             0.1              0.1
C4    -0.160  -0.245  -0.568  0.0              -0.2             -0.1
C5    -0.576  -0.747  0.620   -1.0             -0.9             1.1
C6    0.465   -0.450  1.559   1.9              -14.8            61.9
C7    1.412   0.213   0.854   1.4              0.0              2.1
Br8   3.045   0.924   1.353   0.1              0.1              0.1
O9    1.061   0.358   -0.447  -0.4             0.2              0.2
H10   -1.497  -1.273  0.794   0.0              0.2              0.0
H11   0.509   -0.719  2.709   -2.1             15.6             -65.4

## CC(=O)O[C@H]1C[C@H]1/C=C/C1CCC1

atom  x (Å)   y (Å)   z (Å)   Fx (kcal/mol/Å)  Fy (kcal/mol/Å)  Fz (kcal/mol/Å)
C1    3.876   0.798   0.137   -0.5             -0.5             0.4
C2    3.032   0.292   -0.993  -0.3             0.7              -1.1
O3    2.657   0.938   -1.935  0.3              -0.6             0.8
O4    2.728   -1.016  -0.817  0.4              0.1              0.3
C5    1.861   -1.550  -1.794  -0.2             0.3              0.1
C6    1.169   -2.802  -1.406  -0.2             -0.5             0.2
C7    0.385   -1.503  -1.518  -0.5             -0.2             -0.5
C8    -0.108  -0.860  -0.289  0.3              0.7              2.7
C9    -1.222  -0.125  -0.223  45.7             -12.0            67.1
C10   -1.734  0.524   1.008   1.3              0.1              2.4
C11   -3.199  0.257   1.442   -0.2             -0.2             0.2
C12   -3.287  1.727   1.902   0.2              -0.1             0.2
C13   -2.098  2.032   0.968   0.0              -0.4             0.0
H14   4.665   0.089   0.370   0.1              -0.1             -0.1
H15   4.291   1.763   -0.128  0.1              0.4              -0.2
H16   3.249   0.903   1.021   0.1              0.0              -0.1
H17   2.202   -1.399  -2.806  0.1              0.0              -0.3
H18   1.026   -3.564  -2.156  0.1              0.2              0.1
H19   1.351   -3.160  -0.403  0.0              0.1              -0.2
H20   -0.244  -1.385  -2.390  0.2              0.0              0.1
H21   0.486   -1.003  0.608   0.4              -0.3             0.0
H22   -1.765  0.008   -1.054  -47.1            11.6             -71.7
H23   -1.062  0.328   1.846   -0.1             0.2              0.4
H24   -3.376  -0.531  2.171   0.1              0.1              -0.3
H25   -3.826  0.082   0.567   -0.2             -0.1             -0.1
H26   -4.219  2.261   1.734   -0.2             0.1              -0.1
H27   -3.003  1.829   2.949   0.1              0.0              -0.1
H28   -1.343  2.745   1.293   0.0              -0.1             -0.1
H29   -2.444  2.308   -0.028  0.0              0.3              -0.2

## CC(=O)CCC(=O)N(C)CC(C)C

atom  x (Å)   y (Å)   z (Å)   Fx (kcal/mol/Å)  Fy (kcal/mol/Å)  Fz (kcal/mol/Å)
C1    -2.626  0.482   3.500   0.1              -0.5             -0.2
C2    -1.813  0.972   2.337   -0.1             -0.1             -1.1
O3    -2.306  1.221   1.257   0.1              0.0              0.2
C4    -0.327  1.162   2.575   2.2              0.7              1.1
C5    0.466   0.832   1.326   51.4             11.2             7.6
C6    0.316   -0.649  1.010   2.6              -0.3             -0.4
O7    -0.316  -1.380  1.765   -0.1             0.6              0.0
N8    0.917   -1.131  -0.107  -0.6             0.2              0.8
C9    0.754   -2.543  -0.403  0.0              0.4              -0.1
C10   1.531   -0.313  -1.134  0.6              0.4              -0.7
C11   0.698   -0.200  -2.412  0.4              -0.4             0.0
C12   1.474   0.607   -3.444  -0.2             -0.1             -0.2
C13   -0.667  0.417   -2.142  0.0              0.1              0.6
H14   -3.686  0.539   3.273   0.4              -0.1             0.1
H15   -2.395  1.059   4.395   -0.1             0.1              0.3
H16   -2.337  -0.553  3.691   -0.2             0.4              0.0
H17   -0.007  0.552   3.416   -0.2             0.0              -0.2
H18   -0.176  2.211   2.846   -0.1             -0.2             -0.1
H19   0.090   1.425   0.495   2.3              0.8              0.0
H20   1.628   1.097   1.471   -57.9            -13.1            -7.5
H21   0.724   -3.100  0.528   -0.1             -0.1             0.1
H22   1.600   -2.871  -1.005  -0.1             -0.1             -0.2
H23   -0.170  -2.740  -0.949  0.3              0.1              0.1
H24   2.504   -0.749  -1.379  -0.3             0.0              0.0
H25   1.719   0.683   -0.738  -0.2             -0.4             0.0
H26   0.552   -1.210  -2.806  0.0              0.1              0.0
H27   1.640   1.625   -3.086  0.1              0.1              0.1
H28   0.923   0.673   -4.381  0.0              -0.1             0.0
H29   2.446   0.161   -3.655  0.0              0.0              0.0
H30   -0.563  1.449   -1.803  0.1              0.3              0.1
H31   -1.269  0.427   -3.049  -0.3             -0.1             -0.4
H32   -1.219  -0.127  -1.376  0.0              -0.1             0.0

## Cc1ccc(-c2ccc(Br)cc2)cc1

atom  x (Å)   y (Å)   z (Å)   Fx (kcal/mol/Å)  Fy (kcal/mol/Å)  Fz (kcal/mol/Å)
C1    -0.125  -1.747  -4.062  35.6             -40.0            -4.9
C2    -0.088  -1.172  -2.675  1.6              -1.6             -0.7
C3    -1.255  -0.759  -2.035  1.0              -0.6             -0.8
C4    -1.215  -0.201  -0.763  -1.0             0.6              1.0
C5    -0.005  -0.040  -0.088  0.7              0.0              -0.1
C6    0.040   0.549   1.266   -0.3             0.2              0.5
C7    1.072   1.413   1.640   -0.2             -0.5             -0.3
C8    1.121   1.969   2.912   -0.1             0.0              0.4
C9    0.121   1.659   3.823   -0.7             -0.5             -0.4
Br10  0.174   2.410   5.555   0.1              0.0              0.0
C11   -0.919  0.804   3.482   0.8              0.7              0.3
C12   -0.952  0.255   2.207   0.5              0.3              -0.2
C13   1.166   -0.455  -0.728  -0.7             -0.1             -0.7
C14   1.122   -1.013  -1.999  0.3              0.3              0.4
H15   -1.112  -2.141  -4.298  1.8              -1.5             0.0
H16   0.115   -0.983  -4.804  1.7              -2.0             0.0
H17   0.672   -2.633  -4.184  -40.7            45.2             5.8
H18   -2.205  -0.868  -2.539  -0.7             -0.1             -0.2
H19   -2.135  0.131   -0.297  0.6              -0.2             -0.3
H20   1.838   1.671   0.922   0.1              0.1              -0.1
H21   1.918   2.642   3.190   0.1              0.1              -0.1
H22   -1.684  0.565   4.205   -0.2             -0.1             0.1
H23   -1.747  -0.428  1.947   -0.4             -0.3             -0.1
H24   2.115   -0.366  -0.218  0.4              0.0              0.4
H25   2.040   -1.340  -2.469  -0.2             -0.1             0.1

## N#C[C@H](Br)CCc1ccccc1

atom  x (Å)   y (Å)   z (Å)   Fx (kcal/mol/Å)  Fy (kcal/mol/Å)  Fz (kcal/mol/Å)
N1    -2.855  -1.697  -1.682  -0.5             -0.1             0.0
C2    -1.709  -1.558  -1.756  0.2              0.0              0.0
C3    -0.263  -1.375  -1.773  0.4              -0.5             0.6
Br4   0.451   -2.159  -3.408  -0.1             0.0              -0.1
C5    0.407   -1.995  -0.551  0.3              0.0              -0.8
C6    -0.114  -1.392  0.757   0.2              0.4              -0.3
C7    0.072   0.102   0.815   0.8              0.6              0.1
C8    1.344   0.650   0.992   -0.5             -0.3             -0.2
C9    1.529   2.027   0.994   -0.9             -2.1             -0.1
C10   0.441   2.878   0.819   -20.0            -149.5           -0.7
C11   -0.829  2.343   0.644   1.3              -2.5             0.5
C12   -1.011  0.963   0.642   -1.0             -0.2             -0.3
H13   -0.045  -0.313  -1.843  0.0              0.2              0.1
H14   0.240   -3.072  -0.565  0.1              0.3              0.1
H15   1.479   -1.822  -0.647  -0.3             -0.1             0.1
H16   -1.170  -1.635  0.874   -0.4             -0.1             0.2
H17   0.419   -1.868  1.581   0.1              -0.1             0.2
H18   2.193   -0.006  1.134   0.3              -0.3             0.0
H19   2.520   2.436   1.135   -0.3             0.1              0.1
H20   0.567   3.820   0.825   20.6             154.1            0.7
H21   -1.679  2.996   0.513   -0.1             0.2              -0.1
H22   -2.002  0.549   0.504   0.0              -0.1             0.0

## CCO/C=C/Br

atom  x (Å)   y (Å)   z (Å)   Fx (kcal/mol/Å)  Fy (kcal/mol/Å)  Fz (kcal/mol/Å)
C1    1.226   1.523   -0.874  0.3              0.1              0.0
C2    0.572   0.468   -0.019  -0.3             -0.6             -0.4
O3    -0.565  -0.015  -0.728  2.4              1.8              0.4
C4    -1.290  -0.970  -0.112  68.6             23.4             51.3
C5    -1.049  -1.508  1.086   1.6              1.4              -0.1
Br6   -2.201  -2.836  1.759   -0.1             -0.1             0.1
H7    1.541   1.100   -1.825  0.0              0.1              0.1
H8    2.101   1.924   -0.365  -0.2             -0.2             0.0
H9    0.533   2.338   -1.068  0.0              0.1              0.0
H10   1.252   -0.365  0.177   -0.3             0.3              -0.1
H11   0.246   0.878   0.941   -0.1             0.1              0.1
H12   -2.066  -1.255  -0.662  -71.9            -26.2            -51.4
H13   -0.233  -1.256  1.739   -0.1             -0.1             0.2